# Conformers (calculated, gas phase, atoms numbered as in the SMILES, hydrogens last, machine-learned potential, ±0.4 kJ/mol)

## CCNC(=O)N[N+](=O)[O-]

conformer: shape | energy above the lowest (kJ/mol)
1: C1-C2-N3-C4 79°; C2-N3-C4-O5 3°; N3-C4-N6-N7 19°; C4-N6-N7-O8 -21°; hydrogen bond N3-H···O8 1.94 Å | 0.0
2: C1-C2-N3-C4 -166°; C2-N3-C4-O5 3°; N3-C4-N6-N7 21°; C4-N6-N7-O8 -22°; hydrogen bond N3-H···O8 1.94 Å | 1.9
3: C1-C2-N3-C4 135°; C2-N3-C4-O5 -169°; N3-C4-N6-N7 70°; C4-N6-N7-O8 153° | 26.6
4: C1-C2-N3-C4 -131°; C2-N3-C4-O5 -164°; N3-C4-N6-N7 70°; C4-N6-N7-O8 150° | 27.3
5: C1-C2-N3-C4 79°; C2-N3-C4-O5 -159°; N3-C4-N6-N7 73°; C4-N6-N7-O8 -32° | 30.0

## CCNC(=O)N[Si](C)(C)C

1: C1-C2-N3-C4 78°; C2-N3-C4-O5 11°; N3-C4-N6-Si7 -178°; C4-N6-Si7-C8 179° | 0.0
2: C1-C2-N3-C4 -168°; C2-N3-C4-O5 10°; N3-C4-N6-Si7 -178°; C4-N6-Si7-C8 60° | 2.5
3: C1-C2-N3-C4 178°; C2-N3-C4-O5 -168°; N3-C4-N6-Si7 178°; C4-N6-Si7-C8 -179° | 5.0
4: C1-C2-N3-C4 -71°; C2-N3-C4-O5 164°; N3-C4-N6-Si7 -176°; C4-N6-Si7-C8 -63° | 5.4
5: C1-C2-N3-C4 76°; C2-N3-C4-O5 9°; N3-C4-N6-Si7 -25°; C4-N6-Si7-C8 -175° | 8.4

## CCNC(=O)Nc1ccc(C(F)(F)F)cc1

1: C1-C2-N3-C4 -75°; C2-N3-C4-O5 -10°; N3-C4-N6-C7 179°; C4-N6-C7-C8 12°; C9-C10-C11-F12 -98° | 0.0
2: C1-C2-N3-C4 -174°; C2-N3-C4-O5 9°; N3-C4-N6-C7 -179°; C4-N6-C7-C8 169°; C9-C10-C11-F12 86° | 2.1
3: C1-C2-N3-C4 76°; C2-N3-C4-O5 9°; N3-C4-N6-C7 -2°; C4-N6-C7-C8 -41°; C9-C10-C11-F12 37° | 3.6
4: C1-C2-N3-C4 79°; C2-N3-C4-O5 9°; N3-C4-N6-C7 4°; C4-N6-C7-C8 -47°; C9-C10-C11-F12 175° | 3.6
5: C1-C2-N3-C4 180°; C2-N3-C4-O5 -179°; N3-C4-N6-C7 179°; C4-N6-C7-C8 1°; C9-C10-C11-F12 92° | 5.2

## CCNC(=O)Nc1ccc(Cl)cc1

1: C1-C2-N3-C4 75°; C2-N3-C4-O5 10°; N3-C4-N6-C7 -178°; C4-N6-C7-C8 -14° | 0.0
2: C1-C2-N3-C4 75°; C2-N3-C4-O5 10°; N3-C4-N6-C7 0°; C4-N6-C7-C8 135° | 1.6
3: C1-C2-N3-C4 -175°; C2-N3-C4-O5 10°; N3-C4-N6-C7 -179°; C4-N6-C7-C8 -13° | 2.1
4: C1-C2-N3-C4 173°; C2-N3-C4-O5 -9°; N3-C4-N6-C7 -4°; C4-N6-C7-C8 -134° | 3.6
5: C1-C2-N3-C4 -180°; C2-N3-C4-O5 179°; N3-C4-N6-C7 -180°; C4-N6-C7-C8 180° | 5.2

## CCNC(=O)Nc1ccc(OC)cc1

1: C1-C2-N3-C4 77°; C2-N3-C4-O5 10°; N3-C4-N6-C7 10°; C4-N6-C7-C8 116°; C9-C10-O11-C12 0° | 0.0
2: C1-C2-N3-C4 76°; C2-N3-C4-O5 11°; N3-C4-N6-C7 9°; C4-N6-C7-C8 120°; C9-C10-O11-C12 -180° | 0.1
3: C1-C2-N3-C4 75°; C2-N3-C4-O5 11°; N3-C4-N6-C7 -177°; C4-N6-C7-C8 -14°; C9-C10-O11-C12 0° | 2.4
4: C1-C2-N3-C4 -75°; C2-N3-C4-O5 -11°; N3-C4-N6-C7 177°; C4-N6-C7-C8 16°; C9-C10-O11-C12 180° | 3.5
5: C1-C2-N3-C4 175°; C2-N3-C4-O5 -10°; N3-C4-N6-C7 178°; C4-N6-C7-C8 14°; C9-C10-O11-C12 0° | 4.5

## CN(C)NC(=O)NBr

1: C1-N2-N4-C5 90°; N2-N4-C5-O6 -166°; N4-C5-N7-Br8 156° | 0.0
2: C1-N2-N4-C5 -66°; N2-N4-C5-O6 3°; N4-C5-N7-Br8 -32° | 7.0
3: C1-N2-N4-C5 90°; N2-N4-C5-O6 -152°; N4-C5-N7-Br8 48° | 12.3
4: C1-N2-N4-C5 55°; N2-N4-C5-O6 11°; N4-C5-N7-Br8 -164° | 16.9
5: C1-N2-N4-C5 -81°; N2-N4-C5-O6 -8°; N4-C5-N7-Br8 167° | 22.3